Computed forces (±0.009 eV/Å), one bond to hydrogen stretched or pressed. Atoms in the order of the SMILES, hydrogens last

molecule                   bond     relaxed length (Å)  length (Å)  force on H, away from its neighbour (eV/Å)  energy above the relaxed shape (eV)
CS(=O)(=O)/C=C(/N)C1CC1    C1–H11   1.087               1.414       -4.616                                      1.014
CP(C)[C@@H](C=O)/C=C/CN    C9–H22   1.097               1.206       -2.482                                      0.153
NC[C@@H](Cc1ccccc1)C(F)F   C10–H25  1.082               1.407       -4.717                                      1.033
CC(=O)/C=C\C(=O)CC(C)C     C10–H22  1.092               0.962       6.243                                       0.357
N#Cc1ccc(CC(=O)CCCl)cc1    C14–H24  1.080               1.295       -4.227                                      0.557
C=C[C@@H](F)S/C=C\c1cccs1  C11–H21  1.077               1.291       -4.331                                      0.568
CCCC(=N)OCF                C2–H12   1.090               1.307       -3.916                                      0.522